## Enthalpies of isomers of C4H8N2O2S (computed, isolated molecules, 298.15 K, from a machine-learned potential, ±1.7 kJ/mol)

| isomer | enthalpy above the lowest of these (kJ/mol) |
| --- | --- |
| C[S@@](=O)[N@@]1C[C@@H]1C(N)=O | 0 |
| CS(=O)(=O)[C@@H]1CCN=N1 | 38 |